Computed reaction enthalpies from bond strengths (gas phase, 298.15 K, bond dissociation enthalpies in kJ/mol, ±2 kJ/mol)

C=CC(=C)C(F)F + ClCl -> C=C(C=CCl)C(F)F + Cl
Broken: C-H in C=CC(=C)C(F)F 466, Cl-Cl in ClCl 242
Formed: C-Cl in C=C(C=CCl)C(F)F 398, H-Cl in Cl 431
ΔH = 708 - 829 = -121 kJ/mol